**Electron affinities of radicals, computed (isolated molecules, 298.15 K, machine-learned potential, ±0.5 kcal/mol)**

{"radical": "CC(C)(C)c1nc([O])cs1", "anion": "CC(C)(C)c1nc([O-])cs1", "electron_affinity_kcal_per_mol": 49.4}
{"radical": "CC(C)(C)c1nc([S])cs1", "anion": "CC(C)(C)c1nc([S-])cs1", "electron_affinity_kcal_per_mol": 53.4}
{"radical": "[CH2]S(=O)(=O)c1csc(C(C)(C)C)n1", "anion": "[CH2-]S(=O)(=O)c1csc(C(C)(C)C)n1", "electron_affinity_kcal_per_mol": 55.7}
{"radical": "CC(C)c1csc(C([NH])=O)n1", "anion": "CC(C)c1csc(C([NH-])=O)n1", "electron_affinity_kcal_per_mol": 75.0}
{"radical": "CC(C)c1csc(C([O])=O)n1", "anion": "CC(C)c1csc(C(=O)[O-])n1", "electron_affinity_kcal_per_mol": 90.3}